Distorted molecules: calculated positions (Å), relaxed positions (Å), forces (eV/Å, ±0.009) and work on the way back, half of force times distance (eV); atoms in the order of the SMILES, hydrogens last

## C=C(C)[C@H](C#N)CP(C)C

24
positions, relaxed positions, forces, work
C 0.04 2.31 -1.25 0.04 2.31 -1.25 0.04 0.01 0.05 0.00
C -0.13 1.75 -0.05 -0.13 1.75 -0.05 -0.08 -0.07 0.03 0.00
C 0.82 1.96 1.10 0.82 1.96 1.10 -2.63 -2.30 0.93 0.00
C -1.31 0.83 0.19 -1.31 0.83 0.19 0.01 0.03 0.01 0.00
C -2.08 1.29 1.35 -2.08 1.29 1.35 0.03 -0.02 -0.06 0.00
N -2.67 1.63 2.29 -2.67 1.63 2.29 -0.02 0.02 0.04 0.00
C -0.90 -0.64 0.40 -0.90 -0.64 0.40 0.03 0.01 0.01 0.00
P -0.11 -1.39 -1.10 -0.11 -1.39 -1.10 0.00 -0.01 -0.01 0.00
C -0.19 -3.14 -0.57 -0.19 -3.14 -0.57 0.02 0.01 -0.02 0.00
C 1.67 -1.09 -0.75 1.67 -1.09 -0.75 0.00 0.01 0.02 0.00
H 0.89 2.95 -1.44 0.89 2.95 -1.44 0.00 0.00 -0.01 0.00
H -0.66 2.15 -2.05 -0.66 2.15 -2.05 -0.02 0.00 -0.02 0.00
H 0.29 2.37 1.96 0.29 2.37 1.96 -0.05 -0.05 0.02 0.00
H 1.28 1.02 1.41 1.28 1.02 1.41 -0.06 -0.03 0.02 0.00
H 1.55 2.60 0.84 1.61 2.65 0.81 2.78 2.41 -1.00 0.16
H -1.97 0.89 -0.68 -1.97 0.89 -0.68 -0.01 -0.01 -0.01 0.00
H -1.81 -1.22 0.59 -1.81 -1.22 0.59 -0.01 -0.01 0.00 0.00
H -0.26 -0.74 1.28 -0.26 -0.74 1.28 -0.01 0.00 -0.01 0.00
H 0.39 -3.75 -1.25 0.39 -3.75 -1.25 0.00 0.00 0.01 0.00
H -1.23 -3.49 -0.61 -1.23 -3.49 -0.61 -0.02 0.00 0.00 0.00
H 0.19 -3.28 0.45 0.19 -3.28 0.45 0.01 0.00 0.01 0.00
H 1.94 -1.38 0.27 1.94 -1.38 0.27 0.00 0.00 -0.02 0.00
H 2.27 -1.68 -1.45 2.27 -1.68 -1.45 0.00 0.00 0.00 0.00
H 1.91 -0.04 -0.90 1.91 -0.04 -0.90 0.00 -0.01 0.00 0.00

Sum of the work: 0.16 eV. Energy above the relaxed shape: 0.15 eV

## F[C@H](Br)Cc1ccc(C(F)(F)F)cc1

21
positions, relaxed positions, forces, work
F 2.28 -1.03 -2.08 2.30 -1.03 -2.11 0.30 0.85 -0.59 0.01
C 1.79 -2.08 -1.43 1.80 -2.09 -1.42 -1.00 -1.25 0.35 0.00
Br 2.28 -3.72 -2.39 2.28 -3.71 -2.37 -0.08 0.15 0.01 0.00
C 0.25 -1.98 -1.31 0.30 -1.97 -1.30 1.62 0.56 1.25 0.05
C -0.11 -0.77 -0.48 -0.09 -0.76 -0.50 0.12 0.46 -1.81 0.02
C -0.34 -0.88 0.86 -0.34 -0.87 0.87 -0.22 -0.29 2.51 0.01
C -0.65 0.23 1.66 -0.67 0.25 1.63 0.50 0.21 -3.68 0.05
C -0.74 1.48 1.02 -0.75 1.49 1.01 -0.47 0.42 0.35 0.00
C -1.10 2.69 1.83 -1.07 2.70 1.84 0.73 0.87 0.37 0.02
F -1.60 3.72 1.08 -1.61 3.68 1.10 0.12 -1.29 0.89 0.03
F -1.94 2.39 2.84 -1.93 2.42 2.82 0.19 0.48 -0.74 0.02
F 0.03 3.21 2.42 0.02 3.21 2.42 -0.72 -0.28 -0.25 0.00
C -0.51 1.65 -0.33 -0.49 1.62 -0.35 0.67 -2.95 -0.62 0.06
C -0.18 0.49 -1.10 -0.16 0.50 -1.10 -0.44 0.72 2.02 0.00
H 2.30 -2.18 -0.49 2.30 -2.15 -0.46 0.07 0.06 0.43 0.01
H -0.09 -1.93 -2.30 -0.12 -1.92 -2.31 -0.76 0.14 -1.27 0.02
H -0.13 -2.87 -0.84 -0.08 -2.88 -0.83 -0.06 -0.42 0.09 0.00
H -0.25 -1.88 1.34 -0.29 -1.84 1.35 -0.14 0.73 -0.40 0.02
H -0.87 0.18 2.66 -0.88 0.15 2.68 -0.37 -0.37 2.28 0.03
H -0.53 2.57 -0.84 -0.56 2.59 -0.82 -0.19 1.18 -0.22 0.01
H 0.03 0.60 -2.13 0.03 0.60 -2.15 0.13 0.04 -0.95 0.01

Sum of the work: 0.37 eV. Energy above the relaxed shape: 0.38 eV